Computed vibrations (isolated molecules, harmonic)

CO/C(=C/[C@@H]1CNC[C@](F)([N+](=O)[O-])C1)C(C)=O, C10H15FN2O4:

Harmonic vibrations (cm^-1): 27, 42, 45, 67, 76, 115, 129, 156, 173, 196, 198, 254, 277, 287, 291, 345, 364, 379, 393, 406, 435, 454, 508, 522, 528, 549, 636, 651, 714, 748, 772, 810, 831, 861, 888, 898, 943, 982, 996, 1021, 1038, 1052, 1076, 1119, 1137, 1159, 1176, 1183, 1186, 1208, 1236, 1254, 1278, 1305, 1326, 1338, 1352, 1373, 1379, 1388, 1400, 1408, 1416, 1470, 1477, 1477, 1480, 1482, 1495, 1504, 1506, 1517, 1619, 1674, 1759, 3012, 3022, 3056, 3063, 3066, 3084, 3090, 3097, 3123, 3126, 3129, 3160, 3164, 3171, 3526
Zero-point energy: 676.5 kJ/mol
Entropy at 298.15 K (vibrations below 60 cm^-1 counted as 60): 552.0 J/(mol K)
Rotational constants (GHz): 0.800, 0.251, 0.233

CO/C(=C\[C@@H]1CNC[C@@](F)([N+](=O)[O-])C1)C(C)=O, C10H15FN2O4:

Harmonic vibrations (cm^-1): 24, 37, 45, 52, 63, 104, 121, 145, 156, 166, 208, 222, 252, 271, 303, 318, 335, 384, 394, 436, 444, 459, 512, 516, 545, 588, 601, 641, 685, 753, 790, 806, 854, 886, 893, 908, 946, 965, 985, 1008, 1027, 1041, 1094, 1111, 1125, 1149, 1179, 1182, 1189, 1193, 1219, 1255, 1294, 1310, 1318, 1319, 1352, 1357, 1380, 1387, 1398, 1405, 1408, 1466, 1473, 1477, 1485, 1487, 1497, 1501, 1505, 1515, 1614, 1689, 1759, 3019, 3021, 3044, 3049, 3052, 3057, 3086, 3107, 3122, 3125, 3140, 3154, 3170, 3172, 3544
Zero-point energy: 675.0 kJ/mol
Entropy at 298.15 K (vibrations below 60 cm^-1 counted as 60): 559.8 J/(mol K)
Rotational constants (GHz): 0.883, 0.254, 0.233

CO/C(=C/CN(/C=N/O)C(=O)c1ncncn1)[C@@H]1CO[C@@H](NN)C1, C13H19N7O4:

Harmonic vibrations (cm^-1): 12, 18, 19, 27, 44, 50, 69, 80, 100, 120, 136, 140, 171, 174, 180, 197, 228, 239, 258, 285, 292, 317, 331, 337, 342, 352, 365, 376, 420, 459, 472, 513, 529, 537, 592, 620, 648, 661, 668, 690, 715, 762, 788, 804, 821, 849, 858, 887, 927, 934, 947, 952, 979, 980, 1002, 1006, 1014, 1034, 1044, 1070, 1080, 1104, 1125, 1141, 1148, 1168, 1179, 1182, 1197, 1206, 1234, 1239, 1256, 1269, 1270, 1290, 1298, 1302, 1319, 1328, 1333, 1359, 1363, 1379, 1393, 1406, 1417, 1423, 1425, 1472, 1479, 1485, 1488, 1500, 1504, 1518, 1518, 1527, 1586, 1606, 1679, 1701, 1710, 1745, 3010, 3023, 3024, 3064, 3093, 3098, 3134, 3140, 3150, 3156, 3170, 3189, 3197, 3200, 3208, 3463, 3528, 3573, 3851
Zero-point energy: 909.5 kJ/mol
Entropy at 298.15 K (vibrations below 60 cm^-1 counted as 60): 679.2 J/(mol K)
Rotational constants (GHz): 0.358, 0.121, 0.100

CO/C(=C\CN(/C=N/O)C(=O)c1ncncn1)[C@@H]1CO[C@H](NN)C1, C13H19N7O4:

Harmonic vibrations (cm^-1): 20, 27, 35, 43, 49, 69, 77, 90, 99, 122, 143, 151, 166, 180, 184, 215, 220, 241, 270, 275, 294, 309, 325, 333, 338, 345, 363, 366, 393, 442, 448, 492, 546, 575, 615, 649, 663, 671, 690, 700, 728, 767, 784, 801, 804, 855, 861, 872, 916, 930, 967, 974, 976, 977, 982, 1006, 1016, 1028, 1042, 1054, 1078, 1087, 1111, 1116, 1142, 1150, 1178, 1182, 1188, 1215, 1218, 1225, 1251, 1261, 1271, 1272, 1282, 1302, 1315, 1319, 1332, 1335, 1342, 1370, 1383, 1406, 1415, 1423, 1431, 1456, 1486, 1495, 1496, 1505, 1510, 1521, 1528, 1539, 1586, 1609, 1676, 1700, 1720, 1750, 3012, 3023, 3025, 3076, 3083, 3100, 3106, 3113, 3137, 3146, 3163, 3186, 3187, 3192, 3202, 3472, 3557, 3584, 3852
Zero-point energy: 909.0 kJ/mol
Entropy at 298.15 K (vibrations below 60 cm^-1 counted as 60): 673.1 J/(mol K)
Rotational constants (GHz): 0.372, 0.156, 0.126